Reaction enthalpies from bond strengths, computed (gas phase, 298.15 K, bond dissociation enthalpies in kJ/mol, machine-learned potential, ±2 kJ/mol)

NC(C(=O)O)C(=O)NCCl + S → NC(C(=O)O)C(=O)NCS + Cl
Broken: C-Cl in NC(C(=O)O)C(=O)NCCl 322.1, S-H in S 380.5
Formed: C-S in NC(C(=O)O)C(=O)NCS 285.1, Cl-H in Cl 431.1
ΔH = 702.6 - 716.2 = -13.6 kJ/mol